## Conformers, calculated (isolated molecules, atoms numbered as in the SMILES, hydrogens last, ±0.4 kJ/mol)

### C=C[C@@H](CN)C[C@@H](C=C)c1ccncc1

conformer,shape,relative energy (kJ/mol)
1,C1-C2-C3-C4 110°; C2-C3-C4-N5 -63°; C3-C4-N5-H22 54°; C2-C3-C6-C7 62°; C3-C6-C7-C8 65°,0.0
2,C1-C2-C3-C4 118°; C2-C3-C4-N5 -173°; C3-C4-N5-H22 -171°; C2-C3-C6-C7 69°; C3-C6-C7-C8 66°,1.9
3,C1-C2-C3-C4 114°; C2-C3-C4-N5 -61°; C3-C4-N5-H22 55°; C2-C3-C6-C7 68°; C3-C6-C7-C8 72°,2.6
4,C1-C2-C3-C4 113°; C2-C3-C4-N5 -64°; C3-C4-N5-H22 60°; C2-C3-C6-C7 171°; C3-C6-C7-C8 -180°,3.8
5,C1-C2-C3-C4 120°; C2-C3-C4-N5 -176°; C3-C4-N5-H22 -84°; C2-C3-C6-C7 69°; C3-C6-C7-C8 71°,4.3

### C=C[C@@H](CO)C[C@@H](C=C)C(=O)OC

conformer,shape,relative energy (kJ/mol)
1,C1-C2-C3-C4 118°; C2-C3-C4-O5 63°; C3-C4-O5-H20 -177°; C2-C3-C6-C7 65°; C3-C6-C7-C8 65°,0.0
2,C1-C2-C3-C4 108°; C2-C3-C4-O5 -60°; C3-C4-O5-H20 46°; C2-C3-C6-C7 180°; C3-C6-C7-C8 179°,1.2
3,C1-C2-C3-C4 111°; C2-C3-C4-O5 -61°; C3-C4-O5-H20 48°; C2-C3-C6-C7 72°; C3-C6-C7-C8 170°,1.4
4,C1-C2-C3-C4 104°; C2-C3-C4-O5 -62°; C3-C4-O5-H20 50°; C2-C3-C6-C7 168°; C3-C6-C7-C8 177°,4.9
5,C1-C2-C3-C4 119°; C2-C3-C4-O5 -170°; C3-C4-O5-H20 171°; C2-C3-C6-C7 175°; C3-C6-C7-C8 -176°,5.6

### C=C[C@@H](CO)C[C@H](C=C)C(=O)OC

conformer,shape,relative energy (kJ/mol)
1,C1-C2-C3-C4 107°; C2-C3-C4-O5 -62°; C3-C4-O5-H20 49°; C2-C3-C6-C7 64°; C3-C6-C7-C8 -177°,0.0
2,C1-C2-C3-C4 -10°; C2-C3-C4-O5 68°; C3-C4-O5-H20 78°; C2-C3-C6-C7 166°; C3-C6-C7-C8 -162°; hydrogen bond O5-H···O11 1.95 Å,4.6
3,C1-C2-C3-C4 -116°; C2-C3-C4-O5 69°; C3-C4-O5-H20 -54°; C2-C3-C6-C7 179°; C3-C6-C7-C8 -58°,5.0
4,C1-C2-C3-C4 108°; C2-C3-C4-O5 -61°; C3-C4-O5-H20 48°; C2-C3-C6-C7 176°; C3-C6-C7-C8 -59°,6.7
5,C1-C2-C3-C4 -23°; C2-C3-C4-O5 -62°; C3-C4-O5-H20 53°; C2-C3-C6-C7 55°; C3-C6-C7-C8 175°,7.2

### C=C[C@@H](CO)C[C@@H](C=C)C(C)(C)C

conformer,shape,relative energy (kJ/mol)
1,C1-C2-C3-C4 113°; C2-C3-C4-O5 -175°; C3-C4-O5-H20 -70°; C2-C3-C6-C7 63°; C3-C6-C7-C8 64°,0.0
2,C1-C2-C3-C4 -25°; C2-C3-C4-O5 -61°; C3-C4-O5-H20 52°; C2-C3-C6-C7 57°; C3-C6-C7-C8 55°,0.3
3,C1-C2-C3-C4 123°; C2-C3-C4-O5 -55°; C3-C4-O5-H20 -50°; C2-C3-C6-C7 67°; C3-C6-C7-C8 67°,0.5
4,C1-C2-C3-C4 117°; C2-C3-C4-O5 -64°; C3-C4-O5-H20 177°; C2-C3-C6-C7 63°; C3-C6-C7-C8 65°,2.5
5,C1-C2-C3-C4 -108°; C2-C3-C4-O5 -167°; C3-C4-O5-H20 -71°; C2-C3-C6-C7 69°; C3-C6-C7-C8 66°,3.6